**Conformers (calculated, isolated molecules, atoms numbered as in the SMILES, hydrogens last, from a machine-learned potential, ±0.1 kcal/mol)**

CC(=O)[C@H](Oc1cnnnc1)[C@]12CCCC[C@H]1NCSC2:

{"conformer": "1", "shape": "C1-C2-C4-O5 13°; C2-C4-O5-C6 83°; C4-O5-C6-C7 -6°; C2-C4-C12-C13 49°; C4 on C12 equatorial; C21 on C12 axial; N18 on C17 equatorial; C4 on C12 axial; C13 on C12 equatorial; C16 on C17 axial", "energy_above_the_lowest_kcal_per_mol": 0.00}
{"conformer": "2", "shape": "C1-C2-C4-O5 -148°; C2-C4-O5-C6 68°; C4-O5-C6-C7 -174°; C2-C4-C12-C13 64°; C4 on C12 equatorial; C21 on C12 axial; N18 on C17 equatorial; C4 on C12 axial; C13 on C12 equatorial; C16 on C17 axial", "energy_above_the_lowest_kcal_per_mol": 1.05}
{"conformer": "3", "shape": "C1-C2-C4-O5 29°; C2-C4-O5-C6 73°; C4-O5-C6-C7 -6°; C2-C4-C12-C13 -149°; C4 on C12 equatorial; C21 on C12 axial; N18 on C17 equatorial; C4 on C12 axial; C13 on C12 equatorial; C16 on C17 axial", "energy_above_the_lowest_kcal_per_mol": 3.69}
{"conformer": "4", "shape": "C1-C2-C4-O5 23°; C2-C4-O5-C6 75°; C4-O5-C6-C7 -2°; C2-C4-C12-C13 68°", "energy_above_the_lowest_kcal_per_mol": 4.77}

CC(=O)[C@H](Oc1cnnnc1)[C@]12CCCC[C@@H]1NCSC2:

{"conformer": "1", "shape": "C1-C2-C4-O5 25°; C2-C4-O5-C6 78°; C4-O5-C6-C7 -3°; C2-C4-C12-C13 46°; C4 on C12 axial; C21 on C12 equatorial; N18 on C17 equatorial; C4 on C12 axial; C13 on C12 equatorial; C16 on C17 equatorial", "energy_above_the_lowest_kcal_per_mol": 0.00}
{"conformer": "2", "shape": "C1-C2-C4-O5 -145°; C2-C4-O5-C6 67°; C4-O5-C6-C7 -173°; C2-C4-C12-C13 74°; C4 on C12 axial; C21 on C12 equatorial; N18 on C17 equatorial; C4 on C12 axial; C13 on C12 equatorial; C16 on C17 equatorial", "energy_above_the_lowest_kcal_per_mol": 0.76}
{"conformer": "3", "shape": "C1-C2-C4-O5 18°; C2-C4-O5-C6 121°; C4-O5-C6-C7 -24°; C2-C4-C12-C13 -68°; C4 on C12 axial; C21 on C12 equatorial; N18 on C17 equatorial; C4 on C12 axial; C13 on C12 equatorial; C16 on C17 equatorial", "energy_above_the_lowest_kcal_per_mol": 3.29}
{"conformer": "4", "shape": "C1-C2-C4-O5 -137°; C2-C4-O5-C6 69°; C4-O5-C6-C7 11°; C2-C4-C12-C13 67°", "energy_above_the_lowest_kcal_per_mol": 4.80}

CC(=O)[C@H](Oc1cnnnc1)[C@@]12CCCC[C@H]1NCSC2:

{"conformer": "1", "shape": "C1-C2-C4-O5 8°; C2-C4-O5-C6 112°; C4-O5-C6-C7 12°; C2-C4-C12-C13 45°; C4 on C12 axial; C21 on C12 equatorial; N18 on C17 equatorial; C4 on C12 axial; C13 on C12 equatorial; C16 on C17 equatorial", "energy_above_the_lowest_kcal_per_mol": 0.00}
{"conformer": "2", "shape": "C1-C2-C4-O5 28°; C2-C4-O5-C6 70°; C4-O5-C6-C7 -1°; C2-C4-C12-C13 -147°; C4 on C12 axial; C21 on C12 equatorial; N18 on C17 equatorial; C4 on C12 axial; C13 on C12 equatorial; C16 on C17 equatorial", "energy_above_the_lowest_kcal_per_mol": 1.98}
{"conformer": "3", "shape": "C1-C2-C4-O5 -124°; C2-C4-O5-C6 109°; C4-O5-C6-C7 -157°; C2-C4-C12-C13 62°; C4 on C12 axial; C21 on C12 equatorial; N18 on C17 equatorial; C4 on C12 axial; C13 on C12 equatorial; C16 on C17 equatorial", "energy_above_the_lowest_kcal_per_mol": 2.36}
{"conformer": "4", "shape": "C1-C2-C4-O5 -152°; C2-C4-O5-C6 67°; C4-O5-C6-C7 -177°; C2-C4-C12-C13 163°; C4 on C12 axial; C21 on C12 equatorial; N18 on C17 equatorial; C4 on C12 axial; C13 on C12 equatorial; C16 on C17 equatorial", "energy_above_the_lowest_kcal_per_mol": 3.64}

CC(=O)c1ccc(C(F)(F)F)s1:

{"conformer": "1", "shape": "C1-C2-C4-C5 0°; C6-C7-C8-F9 -120°", "energy_above_the_lowest_kcal_per_mol": 0.00}
{"conformer": "2", "shape": "C1-C2-C4-C5 -180°; C6-C7-C8-F9 2°", "energy_above_the_lowest_kcal_per_mol": 0.75}

C=Cc1cc(CCO)[nH]n1:

{"conformer": "1", "shape": "C1-C2-C3-C4 0°; C4-C5-C6-C7 130°; C5-C6-C7-O8 66°; C6-C7-O8-H19 -177°; hydrogen bond N9-H···O8 2.24 Å", "energy_above_the_lowest_kcal_per_mol": 0.00}
{"conformer": "2", "shape": "C1-C2-C3-C4 -180°; C4-C5-C6-C7 -131°; C5-C6-C7-O8 -67°; C6-C7-O8-H19 177°; hydrogen bond N9-H···O8 2.23 Å", "energy_above_the_lowest_kcal_per_mol": 0.95}
{"conformer": "3", "shape": "C1-C2-C3-C4 1°; C4-C5-C6-C7 -91°; C5-C6-C7-O8 -60°; C6-C7-O8-H19 73°", "energy_above_the_lowest_kcal_per_mol": 1.02}
{"conformer": "4", "shape": "C1-C2-C3-C4 0°; C4-C5-C6-C7 -89°; C5-C6-C7-O8 62°; C6-C7-O8-H19 -56°", "energy_above_the_lowest_kcal_per_mol": 1.24}
{"conformer": "5", "shape": "C1-C2-C3-C4 -179°; C4-C5-C6-C7 -91°; C5-C6-C7-O8 -60°; C6-C7-O8-H19 73°", "energy_above_the_lowest_kcal_per_mol": 1.96}

C=C/C=C(/C(=O)C#CC)C(C)(C)C:

{"conformer": "1", "shape": "C1-C2-C3-C4 179°; C3-C4-C5-O6 179°; C3-C4-C10-C11 -119°", "energy_above_the_lowest_kcal_per_mol": 0.00}
{"conformer": "2", "shape": "C1-C2-C3-C4 -178°; C3-C4-C5-O6 -57°; C3-C4-C10-C11 -69°", "energy_above_the_lowest_kcal_per_mol": 2.97}
{"conformer": "3", "shape": "C1-C2-C3-C4 179°; C3-C4-C5-O6 58°; C3-C4-C10-C11 -52°", "energy_above_the_lowest_kcal_per_mol": 3.00}
{"conformer": "4", "shape": "C1-C2-C3-C4 -179°; C3-C4-C5-O6 -90°; C3-C4-C10-C11 -62°", "energy_above_the_lowest_kcal_per_mol": 3.38}